Conformers, computed (gas phase, atoms numbered as in the SMILES, hydrogens last, ±0.1 kcal/mol):

CC#CC(=O)C(=O)c1ccco1:

conformer	shape	relative energy (kcal/mol)
1	C3-C4-C6-O7 0°; C4-C6-C8-C9 0°	0.00
2	C3-C4-C6-O7 -43°; C4-C6-C8-C9 171°	2.00
3	C3-C4-C6-O7 45°; C4-C6-C8-C9 -173°	2.00

CC#CC(=O)C(=O)c1ccncc1:

conformer	shape	relative energy (kcal/mol)
1	C3-C4-C6-O7 -34°; C4-C6-C8-C9 -13°	0.00
2	C3-C4-C6-O7 -34°; C4-C6-C8-C9 170°	0.01